Tautomeric equilibria, computed (gas phase, 298.15 K, from a machine-learned potential, ±2 kJ/mol):

| tautomer A | tautomer B | ΔH (A to B) (kJ/mol) | ΔG (A to B) (kJ/mol) | B at equilibrium (%) |
| --- | --- | --- | --- | --- |
| CC(O)=CC(N)(O)CCCl | CC(=O)CC(N)(O)CCCl | -34 | -40 | >99 |
| C=C(O)CC(N)(O)CCCl | CC(=O)CC(N)(O)CCCl | -45 | -53 | >99 |
| COc1cnc(C(C)c2cnc[nH]2)c(NO)c1 | COc1cnc(C(C)c2c[nH]cn2)c(NO)c1 | -11 | -9 | 97 |
| C=C(C1=C(NO)CC(OC)=CN1)c1c[nH]cn1 | COc1cnc(C(C)c2c[nH]cn2)c(NO)c1 | -133 | -129 | >99 |
| COC1=CNC(=C(C)c2c[nH]cn2)C(N=O)C1 | COc1cnc(C(C)c2c[nH]cn2)c(NO)c1 | -139 | -134 | >99 |
| COC1=CN=C(C(C)c2c[nH]cn2)C(=NO)C1 | COc1cnc(C(C)c2c[nH]cn2)c(NO)c1 | -60 | -57 | >99 |
| C=C(O)CN1C=CNC=C1 | CC(=O)CN1C=CNC=C1 | -34 | -37 | >99 |
| CC(O)=CN1C=CNC=C1 | CC(=O)CN1C=CNC=C1 | -20 | -21 | >99 |
| CC(=O)N=c1[nH]cccc1B(O)O | CC(=O)Nc1ncccc1B(O)O | 18 | 15 | <1 |
| CC(O)=Nc1ncccc1B(O)O | CC(=O)Nc1ncccc1B(O)O | 20 | 15 | <1 |
| C=C(O)N=c1[nH]cccc1B(O)O | CC(=O)Nc1ncccc1B(O)O | -93 | -97 | >99 |
| C=C(O)Nc1ncccc1B(O)O | CC(=O)Nc1ncccc1B(O)O | -92 | -93 | >99 |
| COC(=O)C=C(O)CC=CC(C)(C)C | COC(=O)CC(=O)C=CCC(C)(C)C | -3 | -6 | 92 |
| COC(=O)CC(=O)CC=CC(C)(C)C | COC(=O)CC(=O)C=CCC(C)(C)C | -8 | -8 | 96 |
| CSCC=CC(O)=CCO | CSCC=CC(=O)CCO | -43 | -43 | >99 |